**Calculated bonds broken and formed (gas phase, 298.15 K, bond dissociation enthalpies in kJ/mol, machine-learned potential, ±1.9 kJ/mol)**

NS(=O)(=O)CCO + hydrogen peroxide (OO) → O=S(=O)(O)CCO + hydroxylamine (NO): ΔH -110.3 kJ/mol
  broken: S-N in NS(=O)(=O)CCO 328.1, O-O in hydrogen peroxide (OO) 209.5
  formed: S-O in O=S(=O)(O)CCO 382.0, N-O in hydroxylamine (NO) 265.9

NS(=O)(=O)CO + hydrogen chloride (Cl) → NS(=O)(=O)CCl + water (O): ΔH -6.1 kJ/mol
  broken: C-O in NS(=O)(=O)CO 401.7, Cl-H in hydrogen chloride (Cl) 431.1
  formed: C-Cl in NS(=O)(=O)CCl 342.5, O-H in water (O) 496.4